Bonds broken and formed, computed (isolated molecules, 298.15 K, bond dissociation enthalpies in kJ/mol, machine-learned potential, ±3 kJ/mol)

O=C(O)CNC(=O)NCCc1ccccc1 + hydrogen fluoride, F → O=C(O)CNC(=O)NCF + toluene, Cc1ccccc1: ΔH 42.2 kJ/mol
  broken: C-C in O=C(O)CNC(=O)NCCc1ccccc1 309.1, F-H in hydrogen fluoride, F 570.3
  formed: C-F in O=C(O)CNC(=O)NCF 462.5, C-H in toluene, Cc1ccccc1 374.7